## Computed reaction enthalpies from bond strengths (gas phase, 298.15 K, bond dissociation enthalpies in kcal/mol, machine-learned potential, ±0.5 kcal/mol)

C#CC(C)CCC + ammonia (N) → CCCC(C)N + acetylene (C#C); broken C-C in C#CC(C)CCC 123.9, N-H in ammonia (N) 107.2; formed C-N in CCCC(C)N 85.9, C-H in acetylene (C#C) 133.2; ΔH 231.1 - 219.1 = 12.0 kcal/mol